Conformers of CN(C)c1c(O)c(C(=O)NC2CCCCCC2)cc2ccnnc12, computed (gas phase, atoms numbered as in the SMILES, hydrogens last, machine-learned potential, ±0.1 kcal/mol)

conformer: shape | energy above the lowest (kcal/mol)
1: C1-N2-C4-C5 -115°; C4-C5-O6-H31 0°; C5-C7-C8-O9 180°; C7-C8-N10-C11 178°; C8-N10-C11-C12 -80° | 0.00
2: C1-N2-C4-C5 116°; C4-C5-O6-H31 0°; C5-C7-C8-O9 174°; C7-C8-N10-C11 178°; C8-N10-C11-C12 157° | 0.08
3: C1-N2-C4-C5 -116°; C4-C5-O6-H31 0°; C5-C7-C8-O9 174°; C7-C8-N10-C11 179°; C8-N10-C11-C12 151° | 0.17
4: C1-N2-C4-C5 -114°; C4-C5-O6-H31 0°; C5-C7-C8-O9 -178°; C7-C8-N10-C11 178°; C8-N10-C11-C12 161° | 0.18
5: C1-N2-C4-C5 -115°; C4-C5-O6-H31 0°; C5-C7-C8-O9 -176°; C7-C8-N10-C11 -177°; C8-N10-C11-C12 78° | 2.54